Tautomeric equilibria, calculated (gas phase, 298.15 K, ±0.03 eV):

tautomer A	tautomer B	ΔH (A to B) (eV)	ΔG (A to B) (eV)
FC(F)SC1=C2CCCN=C2C=NN1	FC(F)Sc1nncc2c1CCCN2	-0.434	-0.423